# Calculated enthalpies of isomers (gas phase, 298.15 K, ±0.3 kcal/mol)

## C16H27F3N2O3

isomer	ΔH relative to the lowest isomer listed (kcal/mol)
CC(C)(CC=O)[C@]1(CN[C@H]2CCCNC2)OCC[C@H]1OC(F)(F)F	0.0
CC(C)(CC=O)[C@]1(CN[C@H]2CCCNC2)OCC[C@@H]1OC(F)(F)F	0.6
CC(C)(CC=O)[C@]1(CN[C@@H]2CCCNC2)OCC[C@H]1OC(F)(F)F	1.2
CC(C)(CC=O)[C@]1(CN[C@@H]2CCCNC2)OCC[C@@H]1OC(F)(F)F	1.9

## C4H3NO

isomer	ΔH relative to the lowest isomer listed (kcal/mol)
N#C/C=C/C=O	0.0
CC(=C=O)C#N	0.0
N#CCC=C=O	2.3
C#CCN=C=O	19.2
N#C[C@H]1CC1=O	21.8
CC#CC#[N+][O-]	67.1
C#CCC#[N+][O-]	77.2

## C16H22N2OS

isomer	ΔH relative to the lowest isomer listed (kcal/mol)
C(=N\[C@]12CCC[C@H]1[C@H]1CCCCO[C@H]1N2)/c1ccsc1	0.0
C(=N\[C@]12CCC[C@H]1[C@@H]1CCCCO[C@H]1N2)/c1ccsc1	0.1
C(=N/[C@]12CCC[C@H]1[C@H]1CCCCO[C@@H]1N2)/c1ccsc1	8.2
C(=N/[C@]12CCC[C@@H]1[C@H]1CCCCO[C@@H]1N2)/c1ccsc1	14.8